Bond lengths and angles (calculated, isolated molecules, atoms numbered as in the SMILES, hydrogens last)

**C[S@](=O)COCC(F)(F)F**

| bond | length (Å) |
| --- | --- |
| C1-S2 | 1.792 |
| S2=O3 | 1.486 |
| S2-C4 | 1.825 |
| C4-O5 | 1.399 |
| O5-C6 | 1.413 |
| C6-C7 | 1.513 |
| C7-F8 | 1.336 |
| C7-F9 | 1.332 |
| C7-F10 | 1.340 |

| angle | value (degrees) |
| --- | --- |
| C1-S2-O3 | 106.5 |
| C1-S2-C4 | 96.2 |
| O3-S2-C4 | 106.1 |
| S2-C4-O5 | 112.6 |
| C4-O5-C6 | 115.0 |
| O5-C6-C7 | 110.2 |
| C6-C7-F8 | 109.9 |
| C6-C7-F9 | 112.2 |
| C6-C7-F10 | 111.7 |
| F8-C7-F9 | 107.9 |
| F8-C7-F10 | 107.7 |
| F9-C7-F10 | 107.2 |

**C[S@](=O)COCCCl**

| bond | length (Å) |
| --- | --- |
| C1-S2 | 1.792 |
| S2=O3 | 1.488 |
| S2-C4 | 1.829 |
| C4-O5 | 1.390 |
| O5-C6 | 1.422 |
| C6-C7 | 1.510 |
| C7-Cl8 | 1.786 |

| angle | value (degrees) |
| --- | --- |
| C1-S2-O3 | 107.1 |
| C1-S2-C4 | 96.2 |
| O3-S2-C4 | 107.8 |
| S2-C4-O5 | 116.3 |
| C4-O5-C6 | 116.9 |
| O5-C6-C7 | 113.3 |
| C6-C7-Cl8 | 110.9 |